Distorted molecules, computed positions (Å), displacements from the relaxed shape (Å), forces (eV/Å, ±0.009) and work on the way back, half of force times distance (eV). Atoms in the order of the SMILES, hydrogens last

## C=C(C)/C=N\C(=O)CNC(C)=O

atom	x (Å)	y (Å)	z (Å)	dx (Å)	dy (Å)	dz (Å)	Fx (eV/Å)	Fy (eV/Å)	Fz (eV/Å)	work (eV)
C1	-3.853	-0.018	-0.040	0.043	-0.024	0.045	6.260	-0.380	-4.279	-0.043
C2	-2.450	-0.518	0.191	0.137	-0.257	0.160	-8.218	7.316	-13.382	2.574
C3	-1.599	-0.012	-1.160	0.005	-0.031	-0.096	6.841	-8.200	10.973	0.383
C4	-2.164	-0.846	1.378	-0.003	-0.003	0.066	2.563	-2.976	5.793	-0.192
N5	-0.997	-1.122	1.758	0.002	0.060	0.054	3.858	-1.731	1.546	0.006
C6	0.329	-1.192	1.014	0.142	-0.062	0.025	-8.480	10.133	9.961	0.792
O7	0.682	-1.876	0.272	0.146	0.095	0.079	4.252	-12.436	-11.444	0.732
C8	1.110	-0.102	1.413	0.002	-0.091	-0.045	4.834	4.975	1.553	0.256
N9	2.457	0.102	0.625	0.177	-0.004	-0.012	-4.177	0.510	1.232	0.378
C10	2.232	1.086	-0.489	-0.026	0.169	-0.029	9.769	-8.761	1.918	0.895
C11	3.489	0.739	-1.380	0.053	-0.048	0.010	-1.944	6.206	1.195	0.194
O12	1.326	1.707	-0.717	-0.030	-0.004	-0.052	-6.042	4.551	-0.813	-0.103
H13	-4.562	-0.165	0.612	0.020	0.036	-0.113	-3.600	-0.744	3.796	0.264
H14	-4.240	0.468	-1.030	0.065	0.035	-0.041	1.236	-1.066	1.854	0.016
H15	-1.126	-1.010	-1.459	0.007	-0.109	-0.052	-0.420	1.727	-0.350	0.086
H16	-2.088	0.437	-1.779	0.024	-0.053	0.123	-5.751	4.776	-6.689	0.607
H17	-0.824	0.579	-0.637	-0.016	-0.110	0.100	-0.107	0.001	-1.087	0.054
H18	-2.983	-1.033	2.025	-0.017	-0.039	-0.003	-0.631	0.125	1.097	-0.001
H19	0.632	0.894	1.372	0.059	-0.042	-0.062	-0.233	-0.706	-0.340	-0.018
H20	1.416	-0.114	2.449	0.034	0.101	-0.044	-0.149	-0.519	0.479	0.039
H21	3.020	-0.790	0.619	0.123	-0.104	0.014	-0.832	1.860	-0.868	0.154
H22	2.971	0.512	-2.205	-0.113	0.138	0.127	-1.056	-2.191	-3.355	0.305
H23	3.937	1.703	-1.678	0.103	-0.076	-0.093	0.215	-0.284	0.267	-0.009
H24	4.161	0.174	-0.886	-0.061	0.023	0.105	1.811	-2.184	0.943	0.031

Sum of the work: 7.400 eV. Energy above the relaxed shape: 7.275 eV

## O=C(/C=C(\O)C(=O)O)COc1ccccc1

atom	x (Å)	y (Å)	z (Å)	dx (Å)	dy (Å)	dz (Å)	Fx (eV/Å)	Fy (eV/Å)	Fz (eV/Å)	work (eV)
O1	2.752	-0.905	-1.195	0.013	-0.009	0.017	1.878	0.440	-0.958	-0.002
C2	1.652	-0.787	-0.707	0.039	0.051	0.000	-1.760	-1.912	1.002	0.083
C3	0.993	-1.999	-0.191	0.077	0.018	0.048	-2.896	-1.333	0.036	0.123
C4	1.505	-3.283	-0.416	-0.019	-0.062	-0.065	1.231	2.899	0.986	0.134
O5	2.771	-3.476	-0.866	0.035	-0.066	0.001	-0.468	2.220	-0.643	0.082
C6	0.841	-4.507	0.134	-0.016	-0.019	0.019	5.737	-0.011	-3.470	0.079
O7	-0.222	-4.491	0.548	0.019	0.014	-0.042	-4.516	-0.918	2.234	0.096
O8	1.676	-5.583	-0.091	0.080	0.006	-0.043	-9.668	-2.783	4.102	0.483
C9	0.952	0.537	-0.657	-0.026	0.011	-0.069	1.227	0.765	3.936	0.148
O10	-0.274	0.397	0.044	0.005	-0.021	0.014	-0.522	0.200	-0.472	0.007
C11	-0.989	1.553	0.305	-0.026	-0.028	0.053	4.357	2.282	-2.452	0.154
C12	-2.171	1.455	0.886	0.025	0.016	-0.002	-2.105	-3.104	1.422	0.053
C13	-2.957	2.544	1.118	0.003	-0.017	-0.043	-2.207	3.265	1.733	0.068
C14	-2.525	3.865	0.818	-0.018	0.035	0.014	5.146	-7.906	-2.598	0.203
C15	-1.270	3.948	0.135	0.012	-0.012	-0.035	-0.835	1.621	1.059	0.033
C16	-0.454	2.870	-0.068	0.045	0.030	0.045	-1.676	-2.526	0.544	0.063
H17	-0.127	-1.956	0.189	-0.060	0.000	-0.005	2.745	-0.040	-0.743	0.080
H18	3.069	-2.492	-1.139	0.010	0.017	-0.003	-0.476	-1.864	0.568	0.019
H19	2.435	-5.345	-0.378	-0.004	-0.010	0.070	8.016	2.901	-3.144	0.141
H20	1.597	1.218	0.043	-0.062	0.061	0.053	-0.595	-1.029	-1.580	0.055
H21	0.921	0.939	-1.625	0.024	-0.007	-0.030	-0.463	0.738	-1.367	-0.012
H22	-2.439	0.408	1.189	0.091	-0.040	0.031	-0.172	1.213	-0.285	0.037
H23	-3.947	2.537	1.699	-0.033	0.092	0.042	1.591	-0.672	-1.048	0.079
H24	-3.045	4.625	1.015	0.059	-0.078	-0.007	-4.037	5.847	1.466	0.352
H25	-0.897	4.944	-0.131	0.023	0.006	-0.016	-0.135	-0.404	0.026	0.003
H26	0.493	2.973	-0.527	0.044	0.005	0.084	0.604	0.113	-0.354	0.001

Sum of the work: 2.560 eV. Energy above the relaxed shape: 2.448 eV

## c1csc(-c2cnc[nH]2)c1

atom	x (Å)	y (Å)	z (Å)	dx (Å)	dy (Å)	dz (Å)	Fx (eV/Å)	Fy (eV/Å)	Fz (eV/Å)	work (eV)
C1	-2.007	1.748	0.674	-0.035	-0.091	0.002	0.539	-0.693	1.298	-0.023
C2	-1.999	1.284	2.041	-0.073	-0.047	0.104	2.811	-0.635	-6.106	0.405
S3	-0.720	0.057	2.124	0.056	-0.012	0.052	-1.340	0.673	1.232	0.010
C4	-0.372	0.249	0.508	-0.038	0.044	0.095	3.420	-3.120	-3.748	0.312
C5	0.622	-0.642	-0.217	-0.056	0.020	-0.066	2.452	-2.552	1.447	0.142
C6	1.518	-1.777	0.307	0.078	-0.106	-0.080	-6.745	4.457	5.288	0.711
N7	2.296	-2.191	-0.600	0.018	0.019	-0.042	2.727	-2.597	-0.672	-0.014
C8	2.074	-1.513	-1.643	0.043	0.027	0.014	0.292	1.637	-5.359	0.009
N9	1.057	-0.558	-1.586	-0.016	0.034	-0.118	2.673	-9.109	10.347	0.787
C10	-1.048	1.096	-0.276	0.011	-0.098	-0.072	-3.257	2.179	5.052	0.307
H11	-2.616	2.595	0.427	0.015	-0.045	0.052	-0.385	0.102	-0.255	0.012
H12	-2.639	1.614	2.756	-0.134	-0.012	-0.040	-1.310	0.610	2.191	-0.040
H13	1.338	-2.135	1.456	-0.088	-0.102	0.056	0.949	0.586	-3.185	0.161
H14	2.616	-1.708	-2.604	0.109	-0.015	0.005	-0.740	0.439	1.046	0.041
H15	0.849	0.094	-2.110	0.128	0.052	0.049	-2.265	7.741	-6.873	0.112
H16	-0.871	1.379	-1.253	0.078	-0.076	-0.007	0.177	0.282	-1.704	-0.002

Sum of the work: 2.927 eV. Energy above the relaxed shape: 3.031 eV

## N/C(=C/C(=O)O)C1CC1

atom	x (Å)	y (Å)	z (Å)	dx (Å)	dy (Å)	dz (Å)	Fx (eV/Å)	Fy (eV/Å)	Fz (eV/Å)	work (eV)
N1	-0.488	-1.100	-1.459	-0.124	0.061	0.020	-2.663	-5.914	0.323	0.012
C2	-0.219	-0.135	-0.706	-0.156	-0.027	-0.059	2.412	3.052	7.422	0.448
C3	0.263	1.007	-1.167	-0.052	-0.074	0.013	1.640	3.653	-2.408	0.193
C4	0.870	2.134	-0.444	0.126	-0.114	-0.013	-2.364	3.892	3.456	0.393
O5	0.839	2.473	0.846	0.010	0.073	0.077	0.782	-2.348	-5.758	0.303
O6	1.134	3.280	-1.335	0.065	0.019	-0.057	0.006	-2.808	1.945	0.082
C7	-0.165	-0.341	0.878	-0.056	0.040	0.076	-3.785	-8.609	-7.165	0.338
C8	-1.251	-1.394	1.466	-0.122	-0.058	0.088	10.341	-3.051	-12.960	1.113
C9	0.258	-1.724	1.305	-0.052	0.014	-0.016	0.331	-0.484	1.105	0.021
H10	-0.963	-1.914	-0.960	0.024	-0.049	0.165	0.815	1.427	-2.104	0.199
H11	-0.509	-0.886	-2.409	0.014	0.046	0.035	-0.399	-0.567	-1.713	0.046
H12	0.225	1.174	-2.297	-0.099	-0.019	-0.041	0.271	-0.174	1.621	0.045
H13	1.340	3.923	-0.638	0.001	-0.067	0.071	0.023	0.120	-0.287	0.014
H14	0.187	0.362	1.369	0.040	-0.107	-0.039	2.489	6.717	4.495	0.397
H15	-1.469	-1.053	2.210	0.081	0.014	-0.124	-5.258	5.630	14.972	1.102
H16	-1.780	-1.819	0.758	0.046	0.003	0.047	-3.313	-1.623	-2.664	0.141
H17	0.672	-2.452	0.534	0.072	0.023	-0.054	-1.001	0.962	1.145	0.056
H18	0.776	-1.786	2.306	-0.099	-0.032	0.067	-0.327	0.128	-1.423	0.034

Sum of the work: 4.938 eV. Energy above the relaxed shape: 4.685 eV

## C/C=C\[C@@H](C=O)C1CCC1

atom	x (Å)	y (Å)	z (Å)	dx (Å)	dy (Å)	dz (Å)	Fx (eV/Å)	Fy (eV/Å)	Fz (eV/Å)	work (eV)
C1	-1.934	-1.564	1.649	0.109	-0.015	-0.079	-3.648	-0.470	2.223	0.283
C2	-1.910	-0.094	1.579	-0.010	-0.034	-0.168	1.038	2.236	2.348	0.240
C3	-1.244	0.670	0.665	0.072	-0.045	-0.165	-2.730	3.658	7.617	0.809
C4	-0.523	0.402	-0.446	0.135	0.122	0.005	-8.588	-7.010	-5.452	1.021
C5	-1.502	0.873	-1.639	-0.056	-0.004	-0.040	6.573	4.807	-0.874	0.176
O6	-0.977	1.827	-2.312	0.044	0.111	0.043	-2.844	-3.065	1.393	0.203
C7	0.719	0.770	-0.665	-0.084	0.095	-0.167	8.926	-0.722	2.745	0.638
C8	1.786	-0.082	0.502	0.013	-0.060	0.019	2.454	9.112	-1.731	0.274
C9	2.812	-0.184	-0.597	-0.015	-0.150	0.049	1.187	4.541	-2.186	0.403
C10	1.661	0.087	-1.652	-0.016	-0.068	0.008	1.914	2.361	-0.918	0.099
H11	-1.512	-1.954	0.756	0.091	0.051	-0.089	-0.037	-0.996	-0.532	0.003
H12	-1.529	-2.030	2.591	0.038	-0.045	-0.016	0.236	0.803	-1.035	0.005
H13	-3.114	-1.802	1.855	-0.018	0.030	0.089	2.586	-0.070	-1.211	0.078
H14	-2.255	0.503	2.586	0.058	0.067	-0.033	0.555	-1.571	-2.779	-0.009
H15	-1.207	1.749	1.071	0.083	-0.036	0.061	-0.091	-1.291	-1.117	0.015
H16	-0.739	-0.738	-0.581	0.003	0.068	-0.026	1.032	1.071	-0.056	-0.039
H17	-2.415	0.439	-1.837	0.067	-0.066	-0.143	-2.279	-0.944	-0.408	0.016
H18	0.818	1.782	-0.379	-0.078	0.023	0.044	0.880	1.371	-0.621	0.032
H19	1.405	-0.924	0.498	-0.022	0.108	-0.211	-4.108	-7.985	1.544	0.549
H20	2.028	0.527	1.371	0.012	0.042	-0.043	-0.225	-0.834	0.270	0.025
H21	3.461	-1.033	-0.776	0.007	-0.116	-0.030	-0.128	-0.231	0.394	-0.007
H22	3.519	0.846	-0.674	0.057	-0.003	-0.071	-1.644	-2.817	0.486	0.060
H23	1.311	-0.844	-2.028	0.003	-0.036	-0.009	-0.706	-0.519	-0.535	-0.011
H24	1.959	0.832	-2.455	0.128	0.016	0.053	-0.352	-1.434	0.434	0.022

Sum of the work: 4.887 eV. Energy above the relaxed shape: 4.995 eV